# Calculated geometry (isolated molecules, Å, at the energy minimum)

## CS(=O)(=O)[C@@]1(C(=O)Nc2ncco2)CCOC1, C9H12N2O5S

Rotational constants (GHz): 0.805, 0.295, 0.250

29
CS(=O)(=O)[C@@]1(C(=O)Nc2ncco2)CCOC1 C9H12N2O5S
O 1.5918 -0.5478 0.7194
C -0.6300 0.3724 0.8955
H -2.7866 -0.0105 0.9329
C -0.2433 0.8323 2.3108
C 0.2548 2.6549 -0.5041
O 1.8802 -2.4310 -1.3633
H 0.8899 2.0434 -1.1400
O -2.0403 2.5767 0.7267
C 2.1652 -2.2465 -3.5376
S -1.2081 1.7556 -0.1000
H -2.2116 0.9955 3.2127
N 1.2084 -1.3045 -3.1662
C 2.5750 -2.9173 -2.4430
N 0.2024 -0.8274 -1.0650
H 0.7657 2.9429 0.4104
C 1.1014 -1.4765 -1.8918
H -0.0876 3.5355 -1.0428
H 2.4850 -2.3560 -4.5568
H -1.8301 -1.4617 0.5479
O -1.7507 1.2094 -1.3186
O -1.7847 -0.9017 2.5053
C -1.8615 -0.5554 1.1451
C -1.3801 0.2862 3.1706
H -1.0733 0.0180 4.1769
H -0.1529 1.9131 2.3912
H 3.2906 -3.6906 -2.2441
H -0.5952 -0.4111 -1.5318
H 0.7059 0.3702 2.5678
C 0.5198 -0.3681 0.1921

## NCON(B(O)O)c1nnc[nH]1, C3H8BN5O3

Rotational constants (GHz): 1.488, 0.752, 0.527

20
NCON(B(O)O)c1nnc[nH]1 C3H8BN5O3
H -2.0892 1.8444 -1.3142
C -1.5302 0.9179 -1.2096
O 2.3214 -1.1183 -0.0755
H 0.6377 0.0395 -2.4945
H -1.6135 0.8294 -3.2605
H -1.7952 -0.6296 -2.5392
N -1.3210 0.2582 -2.4825
N 0.8459 -0.5527 2.1641
B 1.4154 -0.3730 -0.7932
O -0.2944 1.3470 -0.6517
O 1.4809 -0.2935 -2.1378
N -0.8745 0.2917 3.2372
H 2.9131 -1.5894 -0.6642
H 0.5356 -0.9039 4.2673
C 0.0838 0.1717 1.3046
C 0.1924 -0.4411 3.3600
N -0.9548 0.6884 1.9056
H -2.0307 0.2636 -0.5004
H 1.6938 -1.0382 1.9249
N 0.3835 0.2880 -0.0403

## O=N[C@@H](CF)CC(=O)O, C4H6FNO3

Rotational constants (GHz): 2.542, 1.033, 0.825

15
O=N[C@@H](CF)CC(=O)O C4H6FNO3
O 2.3199 -0.8000 1.2499
C 0.5272 -0.4825 -0.0982
H -1.3120 0.1349 0.8379
C -0.7421 0.3378 -0.0667
C 0.2811 -1.9614 -0.2641
H -0.1098 -2.1731 -1.2583
H -1.2387 3.4768 0.1020
H -1.3881 0.0864 -0.9097
N 1.2716 -0.2137 1.1942
H 1.1935 -0.1451 -0.8936
O 0.6028 2.2848 -0.5085
H 1.2006 -2.5192 -0.0990
F -0.6585 -2.3893 0.6619
O -1.5051 2.5540 0.2018
C -0.4423 1.8097 -0.1496